## Vibrations of OCCc1ccccc1/C=C/c1ccccc1, C16H16O (computed, isolated molecules, harmonic)

Vibrational wavenumbers, cm⁻¹: 18, 34, 61, 65, 86, 109, 147, 190, 215, 252, 256, 326, 347, 408, 410, 442, 452, 478, 523, 538, 562, 596, 627, 642, 701, 746, 762, 765, 776, 843, 851, 866, 868, 883, 903, 930, 954, 972, 986, 987, 1000, 1005, 1017, 1042, 1050, 1071, 1090, 1101, 1123, 1173, 1177, 1198, 1200, 1207, 1224, 1227, 1249, 1293, 1322, 1328, 1341, 1351, 1365, 1366, 1390, 1424, 1482, 1484, 1494, 1517, 1520, 1534, 1615, 1626, 1647, 1650, 1684, 3020, 3048, 3097, 3107, 3148, 3170, 3174, 3175, 3182, 3182, 3191, 3194, 3199, 3207, 3210, 3814
Zero-point energy: 173.4 kcal/mol
Entropy at 298.15 K (vibrations below 60 cm^-1 counted as 60): 519.6 J/(mol K)
Rotational constants (GHz): 0.888, 0.224, 0.196